# Enthalpies of homolysis (calculated, gas phase, 298.15 K, ±0.5 kcal/mol)

## Fc1cscc1Br

bond: radicals formed | enthalpy of homolysis (kcal/mol)
C-Br: Fc1[c]csc1 + bromine atom, [Br] | 83.6
C-H: Fc1cs[c]c1Br + hydrogen atom, [H] | 119.4
C-H: Fc1[c]scc1Br + hydrogen atom, [H] | 120.1
C-F: fluorine atom, [F] + Brc1[c]csc1 | 125.4

## Fc1cscc1C(F)(F)F

C-C: Fc1[c]csc1 + F[C](F)F | 112.6
C-H: Fc1cs[c]c1C(F)(F)F + hydrogen atom, [H] | 119.6
C-H: Fc1[c]scc1C(F)(F)F + hydrogen atom, [H] | 120.8
C-F: fluorine atom, [F] + FC(F)(F)c1[c]csc1 | 124.6
C-F: F[C](F)c1cscc1F + fluorine atom, [F] | 126.6

## Fc1cscc1C1CC1

C-H: Fc1cscc1[C]1CC1 + hydrogen atom, [H] | 98.5
C-H: Fc1cscc1C1[CH]C1 + hydrogen atom, [H] | 108.5
C-C: Fc1[c]csc1 + [CH]1CC1 | 116.8
C-H: Fc1cs[c]c1C1CC1 + hydrogen atom, [H] | 117.7
C-H: Fc1[c]scc1C1CC1 + hydrogen atom, [H] | 119.9
C-F: fluorine atom, [F] + [c]1cscc1C1CC1 | 124.9

## Fc1cscc1Cc1ccccc1

C-H: Fc1cscc1[CH]c1ccccc1 + hydrogen atom, [H] | 82.7
C-C: [CH2]c1cscc1F + phenyl radical, [c]1ccccc1 | 91.6
C-C: Fc1[c]csc1 + benzyl radical, [CH2]c1ccccc1 | 96.1
C-H: Fc1cscc1Cc1c[c]ccc1 + hydrogen atom, [H] | 112.7
C-H: Fc1cscc1Cc1[c]cccc1 + hydrogen atom, [H] | 112.9
C-H: Fc1cscc1Cc1cc[c]cc1 + hydrogen atom, [H] | 113.0
C-H: Fc1cs[c]c1Cc1ccccc1 + hydrogen atom, [H] | 118.6
C-H: Fc1[c]scc1Cc1ccccc1 + hydrogen atom, [H] | 119.8
C-F: fluorine atom, [F] + [c]1cscc1Cc1ccccc1 | 125.9

## Fc1cscc1Cl

C-Cl: Fc1[c]csc1 + chlorine atom, [Cl] | 97.8
C-H: Fc1cs[c]c1Cl + hydrogen atom, [H] | 119.7
C-H: Fc1[c]scc1Cl + hydrogen atom, [H] | 120.2
C-F: fluorine atom, [F] + Clc1[c]csc1 | 125.3

## N#Cc1ccsc1

C-H: N#Cc1[c]csc1 + hydrogen atom, [H] | 117.3
C-H: N#Cc1c[c]sc1 + hydrogen atom, [H] | 118.6
C-H: N#Cc1[c]scc1 + hydrogen atom, [H] | 119.6
C-C: [C]#N + [c]1ccsc1 | 136.1

## N#Cc1cscc1C#N

C-H: N#Cc1[c]scc1C#N + hydrogen atom, [H] | 120.2
C-C: [C]#N + N#Cc1[c]csc1 | 134.2

## N#Cc1cscc1C(F)(F)F

C-C: N#Cc1[c]csc1 + F[C](F)F | 111.7
C-F: N#Cc1cscc1[C](F)F + fluorine atom, [F] | 120.0
C-H: N#Cc1[c]scc1C(F)(F)F + hydrogen atom, [H] | 120.0
C-H: N#Cc1cs[c]c1C(F)(F)F + hydrogen atom, [H] | 120.1
C-C: [C]#N + FC(F)(F)c1[c]csc1 | 134.3